# Computed bonds broken and formed (gas phase, 298.15 K, bond dissociation enthalpies in kJ/mol, ±1.8 kJ/mol)

NCCC=S + hydrogen bromide (Br) → NBr + CCC=S; broken N-C in NCCC=S 360.3, Br-H in hydrogen bromide (Br) 364.7; formed N-Br in NBr 217.8, C-H in CCC=S 425.5; ΔH 725.0 - 643.3 = 81.7 kJ/mol